## Vibrations, calculated (isolated molecules, harmonic)

### CC(=O)O/C=N/C(=O)Cc1ccc(C)cc1, C12H13NO3

Vibrational wavenumbers, cm⁻¹: 5, 18, 19, 28, 55, 68, 91, 94, 106, 163, 230, 255, 271, 333, 344, 376, 413, 425, 475, 507, 513, 589, 627, 644, 653, 703, 729, 792, 824, 851, 856, 873, 952, 963, 987, 990, 997, 1011, 1016, 1042, 1066, 1072, 1109, 1133, 1176, 1204, 1220, 1231, 1244, 1281, 1303, 1329, 1351, 1384, 1412, 1418, 1445, 1475, 1478, 1485, 1496, 1503, 1554, 1624, 1664, 1742, 1777, 1836, 3040, 3069, 3072, 3107, 3128, 3134, 3145, 3164, 3167, 3170, 3183, 3187, 3188
Zero-point energy: 143.9 kcal/mol
Entropy at 298.15 K (vibrations below 60 cm^-1 counted as 60): 550.4 J/(mol K)
Rotational constants (GHz): 0.583, 0.403, 0.277

### CC(=O)O/C=N\C(=O)Cc1ccc(C)cc1, C12H13NO3

Vibrational wavenumbers, cm⁻¹: 14, 24, 26, 56, 63, 79, 95, 109, 136, 171, 220, 246, 306, 346, 376, 396, 415, 430, 479, 507, 561, 588, 637, 650, 672, 711, 726, 796, 805, 840, 856, 876, 936, 965, 974, 982, 987, 1011, 1014, 1041, 1064, 1073, 1101, 1124, 1143, 1204, 1220, 1227, 1244, 1256, 1309, 1325, 1349, 1392, 1411, 1418, 1444, 1476, 1478, 1483, 1496, 1503, 1554, 1623, 1664, 1748, 1783, 1835, 3038, 3063, 3067, 3105, 3125, 3134, 3140, 3167, 3169, 3184, 3184, 3186, 3217
Zero-point energy: 144.2 kcal/mol
Entropy at 298.15 K (vibrations below 60 cm^-1 counted as 60): 540.1 J/(mol K)
Rotational constants (GHz): 0.686, 0.495, 0.358

### Nc1ccc(C[C@H](C(=O)O)c2ccncc2)cc1, C14H14N2O2

Vibrational wavenumbers, cm⁻¹: 22, 33, 38, 43, 59, 94, 143, 162, 190, 259, 274, 306, 331, 351, 384, 404, 417, 451, 491, 513, 537, 589, 622, 637, 652, 656, 678, 733, 747, 759, 794, 812, 830, 834, 847, 859, 891, 946, 956, 971, 978, 987, 1005, 1009, 1034, 1053, 1094, 1095, 1109, 1144, 1153, 1186, 1200, 1223, 1238, 1244, 1259, 1285, 1305, 1323, 1346, 1352, 1359, 1377, 1414, 1449, 1472, 1489, 1531, 1560, 1611, 1633, 1645, 1658, 1676, 1810, 3053, 3078, 3109, 3160, 3167, 3172, 3173, 3179, 3184, 3192, 3195, 3566, 3667, 3764
Zero-point energy: 161.9 kcal/mol
Entropy at 298.15 K (vibrations below 60 cm^-1 counted as 60): 534.2 J/(mol K)
Rotational constants (GHz): 0.619, 0.296, 0.228

### O=C(N[C@H]1CNCSC1)N[C@H]1C[C@@H]2SCC[C@H]2CO1, C12H21N3O2S2

Vibrational wavenumbers, cm⁻¹: 22, 28, 50, 68, 76, 94, 109, 158, 173, 206, 232, 248, 265, 282, 324, 338, 355, 380, 413, 428, 450, 464, 489, 495, 501, 548, 607, 654, 661, 676, 696, 697, 731, 749, 782, 788, 797, 851, 868, 870, 879, 890, 898, 946, 972, 990, 995, 1010, 1016, 1040, 1053, 1063, 1100, 1109, 1128, 1131, 1134, 1158, 1163, 1173, 1202, 1205, 1244, 1250, 1254, 1268, 1284, 1297, 1305, 1309, 1311, 1330, 1342, 1343, 1354, 1365, 1372, 1389, 1393, 1404, 1408, 1425, 1463, 1467, 1469, 1484, 1493, 1494, 1499, 1503, 1508, 1571, 1764, 3016, 3030, 3036, 3037, 3043, 3046, 3050, 3052, 3064, 3074, 3085, 3098, 3105, 3108, 3117, 3119, 3127, 3133, 3521, 3528, 3634
Zero-point energy: 214.8 kcal/mol
Entropy at 298.15 K (vibrations below 60 cm^-1 counted as 60): 570.5 J/(mol K)
Rotational constants (GHz): 0.655, 0.161, 0.146

### O=C(N[C@H]1CNCSC1)N[C@@H]1C[C@H]2SCC[C@H]2CO1, C12H21N3O2S2

Vibrational wavenumbers, cm⁻¹: 18, 27, 41, 60, 69, 97, 120, 146, 181, 196, 202, 265, 276, 289, 296, 326, 346, 361, 370, 392, 419, 438, 481, 500, 514, 530, 552, 605, 636, 668, 689, 700, 713, 755, 770, 779, 794, 826, 859, 859, 877, 916, 929, 938, 953, 996, 1012, 1021, 1037, 1061, 1073, 1090, 1095, 1106, 1122, 1145, 1150, 1171, 1181, 1181, 1195, 1207, 1236, 1251, 1258, 1267, 1279, 1294, 1306, 1310, 1313, 1322, 1327, 1348, 1351, 1364, 1371, 1376, 1392, 1403, 1427, 1432, 1467, 1470, 1473, 1482, 1491, 1493, 1500, 1508, 1511, 1536, 1756, 3012, 3013, 3020, 3029, 3042, 3042, 3042, 3050, 3053, 3063, 3067, 3093, 3100, 3108, 3110, 3114, 3125, 3129, 3527, 3595, 3621
Zero-point energy: 214.3 kcal/mol
Entropy at 298.15 K (vibrations below 60 cm^-1 counted as 60): 577.7 J/(mol K)
Rotational constants (GHz): 0.835, 0.119, 0.113

### C[C@H]1CC[C@H](S(=O)(=O)[C@H]2CCOc3c[nH]nc32)O1, C11H16N2O4S

Vibrational wavenumbers, cm⁻¹: 30, 43, 68, 83, 88, 108, 156, 202, 220, 234, 242, 247, 279, 303, 314, 377, 380, 424, 472, 479, 488, 528, 542, 573, 615, 652, 684, 697, 702, 748, 771, 780, 796, 838, 864, 898, 919, 949, 955, 959, 972, 1022, 1031, 1060, 1074, 1075, 1096, 1120, 1133, 1172, 1176, 1190, 1204, 1221, 1226, 1232, 1266, 1299, 1300, 1316, 1323, 1334, 1338, 1346, 1356, 1374, 1376, 1405, 1412, 1420, 1434, 1480, 1489, 1494, 1494, 1506, 1510, 1512, 1547, 1637, 3040, 3045, 3056, 3059, 3063, 3080, 3092, 3111, 3115, 3122, 3127, 3133, 3140, 3143, 3285, 3694
Zero-point energy: 174.4 kcal/mol
Entropy at 298.15 K (vibrations below 60 cm^-1 counted as 60): 535.2 J/(mol K)
Rotational constants (GHz): 0.770, 0.267, 0.237